Computed electron affinities of radicals (gas phase, 298.15 K, ±0.6 kcal/mol):

{"radical": "[S]C1CCCC(S)CC1", "anion": "[S-]C1CCCC(S)CC1", "electron_affinity_kcal_per_mol": 52.9}
{"radical": "[NH]C(=O)COC(=O)c1cccc(C(N)=O)c1", "anion": "[NH-]C(=O)COC(=O)c1cccc(C(N)=O)c1", "electron_affinity_kcal_per_mol": 78.0}
{"radical": "NC(=O)[CH]OC(=O)c1cccc(C(N)=O)c1", "anion": "NC(=O)[CH-]OC(=O)c1cccc(C(N)=O)c1", "electron_affinity_kcal_per_mol": 46.6}
{"radical": "[NH]C(=O)c1cccc(C(=O)OCC(N)=O)c1", "anion": "[NH-]C(=O)c1cccc(C(=O)OCC(N)=O)c1", "electron_affinity_kcal_per_mol": 81.7}